Bond lengths and angles (calculated, isolated molecules, atoms numbered as in the SMILES, hydrogens last)

COc1ccc(S(C)(=O)=O)[nH]1:

bond: length (Å)
C1-O2: 1.421
O2-C3: 1.340
C3:C4: 1.382
C4:C5: 1.420
C5:C6: 1.373
C6-S7: 1.726
S7-C8: 1.767
S7=O9: 1.430
S7=O10: 1.437
C6:N11: 1.380
N11:C3: 1.354

angle: value (degrees)
C1-O2-C3: 114.0
O2-C3-C4: 133.0
O2-C3-N11: 117.6
C4-C3-N11: 109.4
C3-C4-C5: 106.3
C4-C5-C6: 107.4
C5-C6-S7: 131.5
C5-C6-N11: 108.4
S7-C6-N11: 120.0
C6-S7-C8: 104.9
C6-S7-O9: 108.7
C6-S7-O10: 106.2
C8-S7-O9: 107.3
C8-S7-O10: 107.3

NCc1nc(Cl)sc1OC(=O)[C@]1(Cl)[C@H](CN)CN[C@H]1Br:

bond: length (Å)
N1-C2: 1.459
C2-C3: 1.498
C3:N4: 1.382
N4:C5: 1.289
C5-Cl6: 1.708
C5:S7: 1.725
S7:C8: 1.727
C8-O9: 1.375
O9-C10: 1.362
C10=O11: 1.197
C10-C12: 1.530
C12-Cl13: 1.772
C12-C14: 1.538
C14-C15: 1.517
C15-N16: 1.462
C14-C17: 1.527
C17-N18: 1.463
N18-C19: 1.403
C19-Br20: 2.007
C8:C3: 1.358
C19-C12: 1.540

angle: value (degrees)
N1-C2-C3: 114.1
C2-C3-N4: 119.6
C2-C3-C8: 126.7
N4-C3-C8: 113.6
C3-N4-C5: 110.5
N4-C5-Cl6: 123.6
N4-C5-S7: 116.9
Cl6-C5-S7: 119.6
C5-S7-C8: 87.1
S7-C8-O9: 119.7
S7-C8-C3: 111.9
O9-C8-C3: 128.4
C8-O9-C10: 116.6
O9-C10-O11: 123.7